Calculated reaction enthalpies from bond strengths (isolated molecules, 298.15 K, bond dissociation enthalpies in kJ/mol, ±2 kJ/mol)

C#CC(C=O)C=CO + CCl (chloromethane) → C#CC(C=O)C=COC + Cl (hydrogen chloride)
Broken: O-H in C#CC(C=O)C=CO 355, C-Cl in CCl (chloromethane) 350
Formed: O-C in C#CC(C=O)C=COC 263, H-Cl in Cl (hydrogen chloride) 431
ΔH = 705 - 694 = 11 kJ/mol